Computed positions (Å), relaxed molecules. Atoms in no particular order

C1: at (0.926, -0.770, -0.535)
H2: at (-0.782, 3.364, 0.066)
H3: at (-3.101, 0.839, -1.111)
F4: at (-0.449, -2.402, 1.488)
O5: at (0.595, -1.393, -1.531)
C6: at (-2.057, 0.533, -1.165)
C7: at (0.777, -2.764, 0.933)
H8: at (-1.854, -0.144, -0.324)
N9: at (1.700, -0.634, 1.824)
H10: at (2.557, -1.795, 0.316)
H11: at (0.727, 2.347, -1.434)
H12: at (1.134, 0.931, 0.492)
C13: at (1.562, -1.499, 0.656)
H14: at (-1.177, 1.890, 0.982)
H15: at (-1.894, -0.018, -2.088)
H16: at (0.256, 0.889, -2.335)
H17: at (0.855, -0.684, 2.379)
C18: at (-1.410, 2.472, 0.078)
N19: at (-1.216, 1.720, -1.147)
H20: at (-2.450, 2.788, 0.146)
H21: at (2.462, -0.943, 2.409)
H22: at (0.582, -3.309, 0.013)
N23: at (0.804, 0.563, -0.385)
C24: at (0.172, 1.411, -1.386)
H25: at (1.287, -3.392, 1.660)

Bonds of each atom but hydrogen, with their lengths:
C1: O5 1.221, C13 1.534, N23 1.347
F4: C7 1.394
O5: C1 1.221
C6: H3 1.089, H8 1.099, H15 1.087, N19 1.455
C7: F4 1.394, C13 1.514, H22 1.087, H25 1.088
N9: C13 1.460, H17 1.012, H21 1.009
C13: C1 1.534, C7 1.514, N9 1.460, H10 1.092
C18: H2 1.091, H14 1.100, N19 1.450, H20 1.089
N19: C6 1.455, C18 1.450, C24 1.442
N23: C1 1.347, H12 1.007, C24 1.456
C24: H11 1.089, H16 1.086, N19 1.442, N23 1.456

Double bond: C1=O5

SMILES: CN(C)CNC(=O)[C@@H](N)CF

Atoms in the order of the SMILES: C18, N19, C6, C24, N23, C1, O5, C13, N9, C7, F4


C1: at (-3.587, 2.543, 1.761)
H2: at (-1.127, 1.478, -2.818)
C3: at (1.330, -1.359, 0.724)
C4: at (1.111, -1.130, -0.768)
C5: at (2.588, -0.688, 1.239)
H6: at (1.997, -1.467, -1.310)
H7: at (0.766, 2.611, 0.307)
C8: at (-2.645, 0.806, 0.310)
H9: at (1.527, -0.005, -3.201)
H10: at (0.497, -0.951, 1.307)
C11: at (-1.254, 2.652, 1.017)
C12: at (1.447, -2.824, 1.048)
H13: at (-1.709, -0.644, -0.947)
H14: at (-0.028, -2.921, 2.551)
H15: at (2.186, -3.376, 0.477)
H16: at (-1.135, 3.575, 1.566)
N17: at (-4.475, 2.979, 2.363)
C18: at (-0.289, 1.014, -3.320)
C19: at (0.841, 0.334, -1.150)
H20: at (-0.282, 1.037, -4.400)
H21: at (0.279, -1.755, -1.098)
C22: at (-1.575, 0.275, -0.394)
O23: at (3.440, -0.200, 0.536)
H24: at (0.847, -4.503, 2.167)
C25: at (-0.191, 2.106, 0.309)
H26: at (2.702, -0.702, 2.336)
H27: at (-3.603, 0.306, 0.315)
C28: at (-0.332, 0.915, -0.401)
C29: at (0.720, -3.449, 1.972)
C30: at (0.706, 0.440, -2.648)
H31: at (1.730, 0.904, -0.868)
C32: at (-2.484, 1.998, 1.021)

Bonds of each atom but hydrogen, with their lengths:
C1: N17 1.158, C32 1.436
C3: C4 1.525, C5 1.516, H10 1.096, C12 1.505
C4: C3 1.525, H6 1.092, C19 1.537, H21 1.092
C5: C3 1.516, O23 1.208, H26 1.103
C8: C22 1.387, H27 1.081, C32 1.397
C11: H16 1.081, C25 1.389, C32 1.393
C12: C3 1.505, H15 1.085, C29 1.332
N17: C1 1.158
C18: H2 1.081, H20 1.080, C30 1.331
C19: C4 1.537, C28 1.508, C30 1.508, H31 1.093
C22: C8 1.387, H13 1.081, C28 1.398
O23: C5 1.208
C25: H7 1.082, C11 1.389, C28 1.394
C28: C19 1.508, C22 1.398, C25 1.394
C29: C12 1.332, H14 1.083, H24 1.079
C30: H9 1.085, C18 1.331, C19 1.508
C32: C1 1.436, C8 1.397, C11 1.393

Double bonds: C5=O23, C12=C29, C18=C30
Triple bond: C1#N17
Aromatic bonds: C8:C22, C8:C32, C11:C25, C11:C32, C22:C28, C25:C28

SMILES: C=C[C@@H](C=O)C[C@@H](C=C)c1ccc(C#N)cc1

Atoms in the order of the SMILES: C29, C12, C3, C5, O23, C4, C19, C30, C18, C28, C25, C11, C32, C1, N17, C8, C22


H1: at (2.799, -4.401, 0.081)
C2: at (1.274, 0.504, -0.109)
C3: at (-0.055, 1.041, -0.386)
H4: at (-4.537, 2.063, -1.845)
O5: at (1.350, -3.411, 1.284)
C6: at (-1.234, 0.337, -0.102)
C7: at (-2.471, 0.891, -0.382)
H8: at (2.686, -3.123, 2.904)
H9: at (2.334, -5.271, 1.637)
H10: at (0.727, 2.866, -1.192)
H11: at (0.785, -1.329, 0.843)
C12: at (1.559, -0.662, 0.498)
C13: at (2.952, -1.037, 0.703)
C14: at (-2.586, 2.161, -0.955)
C15: at (2.640, -3.090, 1.821)
C16: at (-1.417, 2.859, -1.240)
H17: at (-1.183, -0.652, 0.334)
C18: at (-0.171, 2.307, -0.960)
H19: at (-3.850, 3.686, -1.789)
N20: at (3.450, -2.066, 1.277)
C21: at (-3.937, 2.747, -1.247)
H22: at (2.104, 1.127, -0.432)
H23: at (-3.369, 0.328, -0.158)
H24: at (3.679, -0.318, 0.326)
C25: at (2.433, -4.338, 1.098)
H26: at (-1.477, 3.843, -1.686)
H27: at (-4.486, 2.940, -0.323)

Bonds of each atom but hydrogen, with their lengths:
C2: C3 1.460, C12 1.345, H22 1.087
C3: C2 1.460, C6 1.402, C18 1.395
O5: C15 1.434, C25 1.438
C6: C3 1.402, C7 1.384, H17 1.082
C7: C6 1.384, C14 1.398, H23 1.083
C12: C2 1.345, H11 1.078, C13 1.457
C13: C12 1.457, N20 1.279, H24 1.090
C14: C7 1.398, C16 1.391, C21 1.501
C15: O5 1.434, H8 1.084, N20 1.414, C25 1.457
C16: C14 1.391, C18 1.391, H26 1.082
C18: C3 1.395, H10 1.083, C16 1.391
N20: C13 1.279, C15 1.414
C21: H4 1.089, C14 1.501, H19 1.088, H27 1.092
C25: H1 1.083, O5 1.438, H9 1.082, C15 1.457

Double bonds: C2=C12, C13=N20
Aromatic bonds: C3:C6, C3:C18, C6:C7, C7:C14, C14:C16, C16:C18

SMILES: Cc1ccc(/C=C/C=N\[C@@H]2CO2)cc1

Atoms in the order of the SMILES: C21, C14, C16, C18, C3, C2, C12, C13, N20, C15, C25, O5, C6, C7


C1: at (-0.323, -2.924, -1.430)
S2: at (-0.929, -0.624, -2.352)
C3: at (-1.801, 0.148, 0.198)
H4: at (-2.294, -0.317, 1.054)
H5: at (-2.565, 0.735, -0.312)
C6: at (0.584, 0.937, 0.617)
C7: at (-0.295, -2.197, -2.585)
H8: at (-0.981, -2.577, 0.659)
O9: at (1.004, 2.912, 1.830)
C10: at (-0.868, -2.188, -0.342)
H11: at (3.332, 2.558, 1.424)
C12: at (-0.802, 1.141, 0.771)
C13: at (-1.244, -0.918, -0.686)
N14: at (2.787, 1.774, 1.118)
H15: at (0.971, 0.086, 0.083)
H16: at (-0.020, 2.813, 1.795)
H17: at (3.206, 1.098, 0.509)
C18: at (1.447, 1.871, 1.176)
O19: at (-1.282, 2.122, 1.393)
H20: at (0.053, -2.504, -3.558)
H21: at (0.023, -3.943, -1.360)

Bonds of each atom but hydrogen, with their lengths:
C1: C7 1.365, C10 1.422, H21 1.078
S2: C7 1.712, C13 1.721
C3: H4 1.092, H5 1.090, C12 1.521, C13 1.493
C6: C12 1.409, H15 1.077, C18 1.389
C7: C1 1.365, S2 1.712, H20 1.078
O9: H16 1.029, C18 1.307
C10: C1 1.422, H8 1.080, C13 1.368
C12: C3 1.521, C6 1.409, O19 1.257
C13: S2 1.721, C3 1.493, C10 1.368
N14: H11 1.003, H17 1.002, C18 1.345
C18: C6 1.389, O9 1.307, N14 1.345
O19: C12 1.257

Double bonds: C6=C18, C12=O19
Aromatic bonds: C1:C7, C1:C10, S2:C7, S2:C13, C10:C13

SMILES: N/C(O)=C/C(=O)Cc1cccs1

Atoms in the order of the SMILES: N14, C18, O9, C6, C12, O19, C3, C13, C10, C1, C7, S2